## Conformers (calculated, isolated molecules, atoms numbered as in the SMILES, hydrogens last, ±0.1 kcal/mol)

### C#CCC[C@H](CC#C)OC(C)=O

conformer	shape	ΔE (kcal/mol)
1	C2-C3-C4-C5 61°; C3-C4-C5-C6 -179°; C4-C5-C6-C7 65°; C4-C5-O9-C10 -157°; C5-O9-C10-C11 178°	0.00
2	C2-C3-C4-C5 -55°; C3-C4-C5-C6 -56°; C4-C5-C6-C7 -52°; C4-C5-O9-C10 -158°; C5-O9-C10-C11 -180°	0.21
3	C2-C3-C4-C5 177°; C3-C4-C5-C6 -176°; C4-C5-C6-C7 -58°; C4-C5-O9-C10 -159°; C5-O9-C10-C11 -178°	0.59
4	C2-C3-C4-C5 -173°; C3-C4-C5-C6 -59°; C4-C5-C6-C7 -53°; C4-C5-O9-C10 -158°; C5-O9-C10-C11 -179°	1.21

### Cc1ccc(C/C=C/c2ccco2)cc1

conformer	shape	ΔE (kcal/mol)
1	C4-C5-C6-C7 -89°; C5-C6-C7-C8 0°; C7-C8-C9-C10 -180°	0.00
2	C4-C5-C6-C7 53°; C5-C6-C7-C8 -118°; C7-C8-C9-C10 180°	0.39
3	C4-C5-C6-C7 -45°; C5-C6-C7-C8 122°; C7-C8-C9-C10 -179°	0.41
4	C4-C5-C6-C7 69°; C5-C6-C7-C8 -119°; C7-C8-C9-C10 -180°	0.43
5	C4-C5-C6-C7 73°; C5-C6-C7-C8 -120°; C7-C8-C9-C10 -179°	0.50

### C#CC[C@H]1CC[C@H](C(=C)C)C1

conformer	shape	ΔE (kcal/mol)
1	C2-C3-C4-C5 -63°; C6-C7-C8-C9 -1°	0.00
2	C2-C3-C4-C5 -63°; C6-C7-C8-C9 -125°	0.33
3	C2-C3-C4-C5 -60°; C6-C7-C8-C9 127°	0.47
4	C2-C3-C4-C5 61°; C6-C7-C8-C9 0°	0.53
5	C2-C3-C4-C5 -179°; C6-C7-C8-C9 114°	0.55

### C#CC[C@H]1CC[C@@H](C(=C)C)C1

conformer	shape	ΔE (kcal/mol)
1	C2-C3-C4-C5 -60°; C6-C7-C8-C9 120°	0.00
2	C2-C3-C4-C5 -57°; C6-C7-C8-C9 -4°	0.05
3	C2-C3-C4-C5 -58°; C6-C7-C8-C9 -126°	0.06
4	C2-C3-C4-C5 178°; C6-C7-C8-C9 121°	0.09
5	C2-C3-C4-C5 62°; C6-C7-C8-C9 121°	0.15

### CN(C)c1nscc1CSc1n[nH]nc1F

conformer	shape	ΔE (kcal/mol)
1	C1-N2-C4-N5 -17°; C7-C8-C9-S10 69°; C8-C9-S10-C11 51°; C9-S10-C11-N12 -103°	0.00
2	C1-N2-C4-N5 -113°; C7-C8-C9-S10 -75°; C8-C9-S10-C11 -60°; C9-S10-C11-N12 -87°	0.44
3	C1-N2-C4-N5 -13°; C7-C8-C9-S10 -89°; C8-C9-S10-C11 73°; C9-S10-C11-N12 25°	0.53
4	C1-N2-C4-N5 -12°; C7-C8-C9-S10 32°; C8-C9-S10-C11 58°; C9-S10-C11-N12 -112°	0.59
5	C1-N2-C4-N5 120°; C7-C8-C9-S10 -80°; C8-C9-S10-C11 -176°; C9-S10-C11-N12 -4°	0.82

### CO[C@H]1C(=O)N[C@H]1Cl

conformer	shape	ΔE (kcal/mol)
1	C1-O2-C3-C4 176°	0.00
2	C1-O2-C3-C4 78°	0.30
3	C1-O2-C3-C4 -22°	0.43

14
CO[C@H]1C(=O)N[C@H]1Cl conformer 1, 0.00 kcal/mol
C 0.893 -1.400 1.396
O -0.323 -0.922 0.843
C -0.142 -0.316 -0.377
C -1.442 0.137 -1.077
O -2.464 -0.376 -1.423
N -0.939 1.416 -1.204
C 0.248 1.205 -0.430
Cl 0.252 2.011 1.159
H 1.363 -2.120 0.721
H 1.584 -0.579 1.594
H 0.640 -1.889 2.331
H 0.496 -0.904 -1.046
H -1.343 2.262 -1.572
H 1.179 1.476 -0.915

14
CO[C@H]1C(=O)N[C@H]1Cl conformer 2, 0.30 kcal/mol
C -0.625 -1.251 1.691
O 0.088 -1.163 0.463
C -0.325 -0.078 -0.283
C 0.204 1.326 0.116
O 0.175 2.025 1.088
N 0.736 1.489 -1.145
C 0.458 0.156 -1.606
Cl 1.893 -0.869 -1.815
H -0.472 -0.358 2.296
H -0.237 -2.121 2.210
H -1.694 -1.384 1.504
H -1.409 -0.073 -0.444
H 1.312 2.212 -1.543
H -0.104 0.090 -2.531

14
CO[C@H]1C(=O)N[C@H]1Cl conformer 3, 0.43 kcal/mol
C 0.282 -1.600 1.054
O -0.210 -0.330 1.479
C -0.038 0.701 0.582
C 1.051 0.633 -0.523
O 2.236 0.474 -0.570
N 0.102 0.885 -1.490
C -1.034 0.900 -0.616
Cl -2.205 -0.416 -0.869
H 1.364 -1.567 0.935
H 0.018 -2.298 1.841
H -0.183 -1.918 0.122
H 0.047 1.629 1.147
H 0.184 1.088 -2.473
H -1.613 1.818 -0.619